Calculated positions (Å), a relaxed molecule. Atoms in the order of the SMILES, hydrogens last

C[C@H]1CC[C@H]1CC(=O)O

atom x y z
C1 0.166 -1.622 0.835
C2 0.127 -1.058 -0.573
C3 -1.220 -1.326 -1.290
C4 -1.685 0.088 -0.875
C5 -0.203 0.459 -0.655
C6 0.138 1.373 0.498
C7 1.618 1.547 0.687
O8 2.481 1.027 0.028
O9 1.896 2.375 1.717
H10 1.037 -1.263 1.384
H11 0.217 -2.710 0.803
H12 -0.728 -1.353 1.401
H13 1.024 -1.355 -1.113
H14 -1.097 -1.405 -2.368
H15 -1.805 -2.173 -0.934
H16 -2.232 0.069 0.067
H17 -2.250 0.673 -1.597
H18 0.222 0.860 -1.576
H19 -0.272 1.002 1.439
H20 -0.296 2.365 0.354
H21 2.859 2.425 1.768

Double bond: C7=O8

Angles: C1–C2–C3 113°, C1–C2–C5 115°, C3–C2–C5 88°, C2–C3–C4 89°, C3–C4–C5 88°, C2–C5–C4 89°, C2–C5–C6 120°, C4–C5–C6 118°, C5–C6–C7 113°, C6–C7–O8 126°, C6–C7–O9 112°, O8–C7–O9 122°